# Computed enthalpies of homolysis of C=C(C)CC(Br)P(C)C (gas phase, 298.15 K, ±0.02 eV)

bond,radicals formed,enthalpy of homolysis (eV)
C-H,[CH]=C(C)CC(Br)P(C)C + [H] (hydrogen atom),4.867
C-C,C=[C]CC(Br)P(C)C + [CH3] (methyl radical),4.349
C-H,[CH2]P(C)C(Br)CC(=C)C + [H] (hydrogen atom),4.269
C-C,C=[C]C + [CH2]C(Br)P(C)C,4.178
C-H,C=C(C)C[C](Br)P(C)C + [H] (hydrogen atom),4.072
C-H,[CH2]C(=C)CC(Br)P(C)C + [H] (hydrogen atom),3.851
C-H,C=C(C)[CH]C(Br)P(C)C + [H] (hydrogen atom),3.728
C-P,C=C(C)CC(Br)[P]C + [CH3] (methyl radical),3.245
C-P,C=C(C)C[CH]Br + C[P]C,3.134
C-C,[CH2]C(=C)C + CP(C)[CH]Br,3.132
C-Br,C=C(C)C[CH]P(C)C + [Br] (bromine atom),2.919